# Geometry (calculated, gas phase, Å, at the energy minimum)

23
C6H13N3O
H 0.191 1.194 -0.769
H 1.313 -1.943 2.326
C -2.273 1.239 -1.460
H -4.210 2.098 -1.576
H -2.363 -0.030 0.141
O -1.587 1.933 -2.188
N 2.268 -2.424 0.558
C 2.017 -1.484 1.633
H 2.434 0.343 -0.551
C -0.374 0.531 -0.134
H 2.982 -2.080 -0.070
C -3.764 1.108 -1.645
H 1.431 -2.572 0.009
N 1.479 -0.176 1.281
C 0.152 -0.202 0.857
H 2.954 -1.321 2.163
H -4.234 0.452 -0.915
H 2.028 1.684 0.526
N -1.747 0.527 -0.422
C 2.372 0.652 0.501
H -3.954 0.727 -2.646
H -0.481 -0.861 1.442
H 3.367 0.606 0.940
SMILES: CC(=O)N/C=C/N(C)CN

23
C6H13N3O
H 0.372 -0.912 0.657
N -1.641 1.711 0.914
H -0.765 3.014 -0.422
C -0.003 0.671 -1.306
N 0.531 1.356 -0.173
N -0.076 -1.387 -0.109
H 2.159 2.563 0.340
C -0.402 -2.714 -0.026
C -0.041 -3.385 1.274
H -0.175 1.232 -2.223
H 0.047 2.881 1.142
O -0.940 -3.309 -0.939
H 1.576 2.823 -1.316
C 1.753 2.066 -0.539
H -0.720 -1.175 -2.081
H 0.330 -2.691 2.025
H 2.487 1.357 -0.912
C -0.458 2.310 0.363
H -2.138 1.190 0.204
H -0.921 -3.897 1.654
H -1.395 1.059 1.647
C -0.300 -0.629 -1.251
H 0.721 -4.136 1.075
SMILES: CC(=O)N/C=C\N(C)CN

18
C4H9BO4
H -1.532 0.999 -0.310
C 0.510 -0.478 0.555
H 1.403 -0.608 1.144
O -1.329 2.970 -2.355
O 0.737 3.173 -1.237
C 0.657 -2.886 1.906
H 0.764 -2.152 2.708
C -0.612 1.027 -0.904
H -1.092 3.841 -2.679
H -0.715 0.269 -1.688
H 0.492 -3.869 2.332
O 0.514 0.732 -0.082
H 1.300 2.670 -0.641
B -0.382 2.462 -1.525
H 1.569 -2.894 1.304
H -1.352 -1.259 -0.114
O -0.471 -2.602 1.108
C -0.461 -1.395 0.476
SMILES: CO/C=C/OCB(O)O

21
C4H13NO2Si
C 0.472 1.975 -1.435
H -0.421 -2.677 -0.388
O -0.874 1.838 -0.989
H -1.472 -1.590 -1.324
H -1.702 -0.243 2.043
C -1.661 -0.997 1.260
H -0.926 0.983 -0.526
H 0.627 3.030 -1.677
N -0.580 -0.687 0.335
H 3.100 1.734 -0.671
O 1.703 -0.117 0.232
H -2.606 -0.987 0.721
H 0.553 -0.060 1.944
H 0.286 -1.417 -1.420
H 0.641 1.423 -2.369
H 1.012 -1.667 1.320
C -0.544 -1.651 -0.760
H -1.540 -1.985 1.724
Si 1.744 1.491 -0.148
H 1.497 2.261 1.091
C 0.691 -0.656 1.037
SMILES: CN(C)CO[SiH2]CO

34
C12H14N2O6
C -3.661 1.443 1.862
C 0.302 1.939 0.471
C -0.619 0.902 -0.124
C -0.622 -1.126 -1.656
H -3.683 1.493 2.944
H 5.516 -2.971 -0.332
O -2.291 1.198 1.519
H -1.412 2.873 -3.198
H -0.139 2.706 1.088
C 0.331 0.539 1.014
C -0.349 0.371 -1.519
H -4.287 0.632 1.499
H 1.395 -1.438 2.560
O -1.927 -1.486 -1.267
H 1.127 2.254 -0.152
C 1.917 -1.247 1.633
O 3.804 -1.937 0.264
C 3.082 -2.071 1.410
N 3.566 -2.974 2.201
H 2.069 -0.155 -0.141
H -2.536 -1.024 -1.851
N 4.694 -3.494 1.555
O -0.889 2.467 -2.495
H -0.416 -1.428 -2.685
H -3.997 2.379 1.424
H 0.051 -1.670 -0.995
H 0.708 0.540 -1.744
C 1.502 -0.312 0.770
C 4.781 -2.858 0.443
O -1.764 0.641 -3.455
C -1.103 1.142 -2.584
H -0.156 0.389 1.966
C -2.064 1.090 0.204
O -2.929 1.196 -0.629
SMILES: COC(=O)[C@@]1([C@@H](CO)C(=O)O)C[C@@H]1/C=C/c1nnco1

32
C12H18N2
C -2.264 2.145 -2.641
H -2.700 3.108 -2.410
H -1.986 0.208 -5.221
H -1.970 -0.337 0.479
C -1.607 1.424 -1.655
C 0.606 -0.225 1.319
C -0.329 -1.433 1.341
N -2.406 1.727 -3.903
H 1.761 -0.313 -0.505
C -1.051 0.183 -1.966
H 2.896 1.047 0.937
C -1.285 -1.139 0.194
H -1.886 -1.994 -0.111
H 0.787 1.146 -0.384
C 1.658 -0.824 3.390
H 2.174 1.616 2.455
H 0.058 -1.529 -1.427
C -1.871 0.541 -4.197
N 1.872 -0.441 2.004
H 0.072 0.623 1.789
C -0.353 -0.649 -0.928
H -0.840 -1.566 2.293
H 2.622 -0.945 3.881
H 3.623 0.590 2.477
H -1.532 1.831 -0.654
H 1.128 -1.771 3.445
C 2.679 0.768 1.965
H 0.253 -2.335 1.132
C 0.796 0.076 -0.181
H -0.789 -1.210 -3.585
H 1.081 -0.067 3.946
C -1.197 -0.256 -3.277
SMILES: CN(C)[C@@H]1CC[C@@H](c2ccncc2)C1